## Computed geometry and vibrations (isolated molecules, Å, at the energy minimum)

### CC(=O)N/C=C(\C)[S@@](C)=O, C6H11NO2S

21
C6H11NO2S
C 1.66 2.02 2.81
C 1.49 1.83 1.32
O 2.09 2.48 0.50
N 0.56 0.88 0.97
C 0.23 0.62 -0.36
C -0.68 -0.28 -0.74
C -1.54 -1.10 0.17
S -0.92 -0.42 -2.49
C -0.36 -2.12 -2.66
O -2.39 -0.47 -2.73
H 0.97 2.79 3.15
H 1.47 1.10 3.37
H 2.67 2.36 3.00
H 0.10 0.36 1.69
H 0.79 1.22 -1.06
H -1.03 -2.00 0.52
H -2.44 -1.40 -0.37
H -1.87 -0.53 1.04
H 0.69 -2.19 -2.37
H -0.99 -2.76 -2.04
H -0.49 -2.39 -3.71

Harmonic vibrations (cm^-1): 39, 49, 63, 91, 101, 146, 168, 221, 240, 254, 270, 345, 390, 460, 474, 509, 536, 611, 635, 694, 732, 933, 951, 962, 969, 979, 1014, 1052, 1058, 1105, 1154, 1222, 1258, 1327, 1345, 1406, 1411, 1454, 1470, 1474, 1486, 1496, 1506, 1525, 1718, 1780, 3023, 3044, 3055, 3091, 3112, 3130, 3152, 3155, 3169, 3213, 3646
Zero-point energy: 105.6 kcal/mol
Entropy at 298.15 K (vibrations below 60 cm^-1 counted as 60): 468.1 J/(mol K)
Rotational constants (GHz): 2.721, 0.482, 0.454

### NC(=O)[C@H]1CC[C@@H](F)CC1, C7H12FNO

22
C7H12FNO
N -3.02 0.35 1.01
C -2.18 0.17 -0.04
O -2.58 0.09 -1.19
C -0.70 0.09 0.30
C -0.15 -1.26 -0.13
C 1.35 -1.36 0.15
C 2.12 -0.21 -0.49
F 2.04 -0.36 -1.88
C 1.55 1.14 -0.12
C 0.05 1.22 -0.41
H -4.01 0.36 0.83
H -2.69 0.36 1.96
H -0.57 0.21 1.38
H -0.33 -1.38 -1.20
H -0.67 -2.07 0.38
H 1.53 -1.32 1.23
H 1.75 -2.30 -0.22
H 3.17 -0.27 -0.24
H 2.08 1.91 -0.68
H 1.74 1.31 0.94
H -0.34 2.19 -0.10
H -0.13 1.13 -1.48

Harmonic vibrations (cm^-1): 19, 83, 135, 183, 186, 200, 292, 349, 386, 398, 499, 499, 586, 626, 693, 759, 786, 832, 842, 927, 936, 946, 980, 1040, 1059, 1087, 1088, 1097, 1150, 1183, 1218, 1236, 1286, 1311, 1326, 1363, 1372, 1380, 1396, 1403, 1407, 1437, 1476, 1487, 1494, 1509, 1625, 1765, 3005, 3029, 3032, 3050, 3051, 3068, 3091, 3093, 3104, 3108, 3610, 3754
Zero-point energy: 119.1 kcal/mol
Entropy at 298.15 K (vibrations below 60 cm^-1 counted as 60): 408.2 J/(mol K)
Rotational constants (GHz): 2.673, 0.791, 0.775

### NC(=O)[C@H]1CC[C@H](F)CC1, C7H12FNO

22
C7H12FNO
N 0.52 1.54 -2.77
C 0.92 1.32 -1.49
O 1.91 1.85 -1.01
C 0.07 0.35 -0.69
C 0.92 -0.85 -0.28
C 0.12 -1.81 0.60
C -0.42 -1.09 1.81
F -1.18 -1.97 2.58
C -1.28 0.09 1.42
C -0.49 1.06 0.54
H -0.31 1.14 -3.14
H 1.05 2.20 -3.32
H -0.77 0.00 -1.31
H 1.79 -0.48 0.26
H 1.29 -1.38 -1.16
H 0.75 -2.64 0.93
H -0.72 -2.23 0.05
H 0.40 -0.75 2.45
H -1.65 0.59 2.31
H -2.15 -0.29 0.88
H 0.35 1.47 1.10
H -1.12 1.90 0.25

Harmonic vibrations (cm^-1): 28, 80, 148, 174, 213, 223, 288, 334, 338, 457, 469, 486, 546, 590, 648, 764, 804, 804, 882, 919, 936, 993, 1004, 1045, 1070, 1076, 1097, 1122, 1157, 1179, 1239, 1250, 1287, 1298, 1324, 1344, 1348, 1370, 1380, 1412, 1416, 1435, 1492, 1498, 1505, 1514, 1626, 1764, 3017, 3034, 3036, 3044, 3046, 3047, 3090, 3094, 3099, 3104, 3610, 3754
Zero-point energy: 119.2 kcal/mol
Entropy at 298.15 K (vibrations below 60 cm^-1 counted as 60): 408.2 J/(mol K)
Rotational constants (GHz): 3.224, 0.694, 0.655

### COc1cccc2cccnc12, C10H9NO

21
C10H9NO
C -2.76 1.15 -1.58
O -2.07 0.70 -0.44
C -0.77 0.35 -0.61
C -0.10 0.40 -1.81
C 1.25 0.01 -1.89
C 1.93 -0.42 -0.79
C 1.26 -0.48 0.46
C 1.91 -0.91 1.64
C 1.21 -0.94 2.82
C -0.14 -0.53 2.81
N -0.78 -0.12 1.74
C -0.09 -0.09 0.57
H -2.30 2.05 -1.99
H -3.77 1.37 -1.25
H -2.79 0.38 -2.35
H -0.60 0.74 -2.71
H 1.75 0.07 -2.85
H 2.97 -0.72 -0.85
H 2.94 -1.22 1.60
H 1.67 -1.26 3.74
H -0.71 -0.54 3.73

Harmonic vibrations (cm^-1): 87, 137, 175, 212, 246, 299, 349, 428, 455, 475, 494, 548, 588, 611, 654, 721, 758, 805, 818, 834, 879, 881, 965, 977, 998, 1031, 1048, 1096, 1142, 1153, 1182, 1203, 1221, 1236, 1268, 1297, 1351, 1414, 1422, 1458, 1478, 1507, 1512, 1516, 1545, 1619, 1643, 1665, 3020, 3088, 3161, 3163, 3181, 3182, 3200, 3208, 3224
Zero-point energy: 105.5 kcal/mol
Entropy at 298.15 K (vibrations below 60 cm^-1 counted as 60): 393.6 J/(mol K)
Rotational constants (GHz): 1.677, 0.859, 0.570